## Bond dissociation enthalpies, calculated (gas phase, 298.15 K, from a machine-learned potential, ±0.6 kcal/mol)

### CC(=O)Oc1ccc(C2CC2)cc1

bond: radicals formed | bond dissociation enthalpy (kcal/mol)
C-O: C[C]=O + [O]c1ccc(C2CC2)cc1 | 73.8
C-C: [CH3] + O=[C]Oc1ccc(C2CC2)cc1 | 93.7
C-H: CC(=O)Oc1ccc([C]2CC2)cc1 + [H] | 97.6
C-H: [CH2]C(=O)Oc1ccc(C2CC2)cc1 + [H] | 98.5
C-O: CC([O])=O + [c]1ccc(C2CC2)cc1 | 100.2
C-H: CC(=O)Oc1ccc(C2[CH]C2)cc1 + [H] | 108.2
C-H: CC(=O)Oc1c[c]c(C2CC2)cc1 + [H] | 113.0
C-C: CC(=O)Oc1cc[c]cc1 + [CH]1CC1 | 113.1
C-H: CC(=O)Oc1[c]cc(C2CC2)cc1 + [H] | 113.7

### CC(=O)Oc1ccc(C=[N+]=[N-])cc1

C-O: C[C]=O + [N-]=[N+]=Cc1ccc([O])cc1 | 69.9
C-C: [CH3] + [N-]=[N+]=Cc1ccc(O[C]=O)cc1 | 93.1
C-H: CC(=O)Oc1ccc([C]=[N+]=[N-])cc1 + [H] | 93.5
C-H: [CH2]C(=O)Oc1ccc(C=[N+]=[N-])cc1 + [H] | 98.5
C-O: CC([O])=O + [N-]=[N+]=Cc1cc[c]cc1 | 100.2
C-C: CC(=O)Oc1cc[c]cc1 + [CH]=[N+]=[N-] | 104.3
C-H: CC(=O)Oc1c[c]c(C=[N+]=[N-])cc1 + [H] | 113.3
C-H: CC(=O)Oc1[c]cc(C=[N+]=[N-])cc1 + [H] | 113.7

### CC(=O)Oc1ccc(OC(C)=O)cc1

C-O: C[C]=O + CC(=O)Oc1ccc([O])cc1 | 75.0
C-C: [CH3] + CC(=O)Oc1ccc(O[C]=O)cc1 | 93.3
C-H: [CH2]C(=O)Oc1ccc(OC(C)=O)cc1 + [H] | 98.6
C-O: CC([O])=O + CC(=O)Oc1cc[c]cc1 | 100.1
C-H: CC(=O)Oc1[c]cc(OC(C)=O)cc1 + [H] | 113.9

### CC(=O)Oc1ccc(OS(=O)(=O)O)cc1

O-S: CC(=O)Oc1ccc([O])cc1 + O=[S](=O)O | 60.3
C-O: C[C]=O + [O]c1ccc(OS(=O)(=O)O)cc1 | 77.3
O-S: CC(=O)Oc1ccc(O[S](=O)=O)cc1 + [OH] | 92.6
C-C: [CH3] + O=[C]Oc1ccc(OS(=O)(=O)O)cc1 | 95.1
C-H: [CH2]C(=O)Oc1ccc(OS(=O)(=O)O)cc1 + [H] | 98.8
C-O: CC([O])=O + O=S(=O)(O)Oc1cc[c]cc1 | 100.4
C-O: CC(=O)Oc1cc[c]cc1 + [O]S(=O)(=O)O | 102.1
O-H: CC(=O)Oc1ccc(OS([O])(=O)=O)cc1 + [H] | 109.4
C-H: CC(=O)Oc1[c]cc(OS(=O)(=O)O)cc1 + [H] | 114.2
C-H: CC(=O)Oc1c[c]c(OS(=O)(=O)O)cc1 + [H] | 115.8